Bond dissociation enthalpy by substituent, calculated (gas phase, 298.15 K, machine-learned potential, ±2 kJ/mol)

| substituent | molecule | product | bond dissociation enthalpy (kJ/mol) |
| --- | --- | --- | --- |
| amino | CC(C)c1ccc(N)[nH]1 | CC(C)c1[c]cc(N)[nH]1 + [H] | 496.0 |
| cyclopropyl | CC(C)c1ccc(C2CC2)[nH]1 | CC(C)c1[c]cc(C2CC2)[nH]1 + [H] | 496.4 |
| isopropyl | CC(C)c1ccc(C(C)C)[nH]1 | CC(C)c1[c]cc(C(C)C)[nH]1 + [H] | 497.3 |
| benzyl | CC(C)c1ccc(Cc2ccccc2)[nH]1 | CC(C)c1[c]cc(Cc2ccccc2)[nH]1 + [H] | 497.4 |
| hydroxy | CC(C)c1ccc(O)[nH]1 | CC(C)c1[c]cc(O)[nH]1 + [H] | 497.6 |
| tert-butyl | CC(C)c1ccc(C(C)(C)C)[nH]1 | CC(C)c1[c]cc(C(C)(C)C)[nH]1 + [H] | 498.1 |
| mercapto | CC(C)c1ccc(S)[nH]1 | CC(C)c1[c]cc(S)[nH]1 + [H] | 498.3 |
| methyl | Cc1ccc(C(C)C)[nH]1 | Cc1c[c]c(C(C)C)[nH]1 + [H] | 498.3 |
| H | CC(C)c1ccc[nH]1 | CC(C)c1[c]cc[nH]1 + [H] | 498.6 |
| methoxycarbonyl | COC(=O)c1ccc(C(C)C)[nH]1 | COC(=O)c1c[c]c(C(C)C)[nH]1 + [H] | 498.7 |
| bromo | CC(C)c1ccc(Br)[nH]1 | CC(C)c1[c]cc(Br)[nH]1 + [H] | 498.8 |
| phenyl | CC(C)c1ccc(-c2ccccc2)[nH]1 | CC(C)c1[c]cc(-c2ccccc2)[nH]1 + [H] | 499.0 |
| methylsulfonyl | CC(C)c1ccc(S(C)(=O)=O)[nH]1 | CC(C)c1[c]cc(S(C)(=O)=O)[nH]1 + [H] | 499.3 |
| carbamoyl | CC(C)c1ccc(C(N)=O)[nH]1 | CC(C)c1[c]cc(C(N)=O)[nH]1 + [H] | 499.3 |
| acetamido | CC(=O)Nc1ccc(C(C)C)[nH]1 | CC(=O)Nc1c[c]c(C(C)C)[nH]1 + [H] | 499.6 |
| acetoxy | CC(=O)Oc1ccc(C(C)C)[nH]1 | CC(=O)Oc1c[c]c(C(C)C)[nH]1 + [H] | 499.6 |
| ethynyl | C#Cc1ccc(C(C)C)[nH]1 | C#Cc1c[c]c(C(C)C)[nH]1 + [H] | 499.9 |
| carboxy | CC(C)c1ccc(C(=O)O)[nH]1 | CC(C)c1[c]cc(C(=O)O)[nH]1 + [H] | 500.0 |
| trifluoromethyl | CC(C)c1ccc(C(F)(F)F)[nH]1 | CC(C)c1[c]cc(C(F)(F)F)[nH]1 + [H] | 501.1 |
| cyano | CC(C)c1ccc(C#N)[nH]1 | CC(C)c1[c]cc(C#N)[nH]1 + [H] | 501.8 |